**Computed reaction enthalpies from bond strengths (gas phase, 298.15 K, bond dissociation enthalpies in kcal/mol, ±0.5 kcal/mol)**

CC(=O)CC1COOC1 + OO (hydrogen peroxide) -> OCC1COOC1 + CC(=O)O (acetic acid); broken C-C in CC(=O)CC1COOC1 84.3, O-O in OO (hydrogen peroxide) 50.1; formed C-O in OCC1COOC1 94.5, C-O in CC(=O)O (acetic acid) 109.3; ΔH 134.4 - 203.8 = -69.4 kcal/mol